Electron affinities of radicals (calculated, isolated molecules, 298.15 K, machine-learned potential, ±0.5 kcal/mol):

radical                  anion                     electron affinity (kcal/mol)
C=C[C](O)C(=O)OCCC       C=C[C-](O)C(=O)OCCC       32.4
C=CC([O])C(=O)OCCC       C=CC([O-])C(=O)OCCC       57.9
[C]#CCC(N)CCN            [C-]#CCC(N)CCN            72.2
C#CCC([NH])CCN           C#CCC([NH-])CCN           32.5
C#CCC(N)CC[NH]           C#CCC(N)CC[NH-]           27.4
[C]#CC1CC(C(=O)O)CCC1SC  [C-]#CC1CC(C(=O)O)CCC1SC  77.8
C#CC1C[C](C(=O)O)CCC1SC  C#CC1C[C-](C(=O)O)CCC1SC  41.8
C#CC1CC(C([O])=O)CCC1SC  C#CC1CC(C(=O)[O-])CCC1SC  82.4
[NH]C(=O)C1CNC(=O)C1     [NH-]C(=O)C1CNC(=O)C1     76.2
NC(=O)[C]1CNC(=O)C1      NC(=O)[C-]1CNC(=O)C1      41.0
NC(=O)C1C[N]C(=O)C1      NC(=O)C1C[N-]C(=O)C1      71.3
NC(=O)C1[CH]C(=O)NC1     NC(=O)C1[CH-]C(=O)NC1     46.5
NC1COC([S])C1            NC1COC([S-])C1            55.7
C=Cc1ccc(C([O])=O)cn1    C=Cc1ccc(C(=O)[O-])cn1    88.9
CC(=N[O])C(C)(C)C        CC(=N[O-])C(C)(C)C        32.8